Calculated vibrations (isolated molecules, harmonic)

**CN(C)[C@@]12C[C@H]3C[C@@H](/C(=N/c4cn[nH]n4)B(O)O)C[C@]31CSCN2, C14H23BN6O2S**

Vibrational wavenumbers, cm⁻¹: 16, 28, 37, 43, 56, 68, 110, 110, 111, 140, 144, 182, 185, 200, 207, 228, 264, 287, 294, 310, 318, 335, 359, 372, 399, 410, 450, 452, 479, 485, 495, 506, 509, 525, 536, 602, 610, 624, 662, 695, 702, 708, 715, 723, 732, 749, 770, 824, 851, 857, 867, 886, 898, 915, 947, 958, 984, 988, 1002, 1013, 1029, 1037, 1050, 1065, 1067, 1084, 1091, 1094, 1105, 1119, 1126, 1153, 1157, 1160, 1183, 1186, 1207, 1219, 1244, 1247, 1256, 1256, 1266, 1277, 1280, 1287, 1296, 1313, 1321, 1337, 1341, 1352, 1355, 1362, 1398, 1410, 1426, 1444, 1466, 1470, 1477, 1484, 1490, 1492, 1498, 1501, 1506, 1509, 1518, 1540, 1548, 1664, 2976, 2987, 3002, 3036, 3043, 3055, 3057, 3060, 3065, 3079, 3080, 3092, 3099, 3114, 3125, 3131, 3136, 3142, 3284, 3556, 3681, 3846, 3882
Zero-point energy: 10.615 eV
Entropy at 298.15 K (vibrations below 60 cm^-1 counted as 60): 658.0 J/(mol K)
Rotational constants (GHz): 0.455, 0.118, 0.109

**CN(C)[C@@]12CC[C@@H](F)[C@@H]1CCC[C@H](N)N2[Si](C)(C)C, C14H30FN3Si**

Vibrational wavenumbers, cm⁻¹: 49, 72, 83, 97, 118, 152, 159, 166, 183, 187, 195, 201, 204, 221, 229, 234, 242, 253, 258, 268, 274, 284, 302, 318, 338, 344, 385, 398, 432, 465, 476, 503, 529, 550, 567, 581, 633, 643, 673, 676, 685, 693, 760, 769, 780, 813, 824, 853, 859, 865, 873, 891, 920, 936, 972, 983, 1004, 1025, 1036, 1042, 1054, 1071, 1087, 1093, 1111, 1118, 1121, 1139, 1174, 1179, 1190, 1198, 1240, 1247, 1259, 1272, 1278, 1281, 1291, 1292, 1296, 1302, 1311, 1321, 1337, 1350, 1365, 1382, 1394, 1400, 1416, 1433, 1439, 1455, 1457, 1462, 1468, 1468, 1471, 1476, 1485, 1492, 1495, 1497, 1504, 1506, 1509, 1515, 1521, 1526, 1649, 2935, 2954, 3015, 3020, 3024, 3025, 3027, 3044, 3047, 3062, 3071, 3073, 3077, 3078, 3080, 3086, 3093, 3096, 3100, 3102, 3107, 3117, 3125, 3127, 3132, 3139, 3141, 3155, 3488, 3576
Zero-point energy: 11.905 eV
Entropy at 298.15 K (vibrations below 60 cm^-1 counted as 60): 618.3 J/(mol K)
Rotational constants (GHz): 0.424, 0.327, 0.314

**CN(C)[C@@]12CC[C@@H](F)[C@H]1CCC[C@H](N)N2[Si](C)(C)C, C14H30FN3Si**

Vibrational wavenumbers, cm⁻¹: 41, 66, 96, 108, 129, 156, 162, 173, 185, 201, 208, 213, 218, 222, 232, 233, 245, 261, 265, 274, 280, 297, 307, 326, 360, 373, 380, 405, 410, 441, 463, 487, 497, 549, 576, 620, 651, 668, 679, 681, 686, 736, 764, 774, 795, 819, 821, 842, 852, 856, 859, 888, 905, 928, 938, 975, 999, 1006, 1023, 1036, 1047, 1077, 1078, 1081, 1100, 1122, 1126, 1159, 1171, 1185, 1188, 1200, 1228, 1248, 1256, 1273, 1280, 1281, 1283, 1290, 1305, 1311, 1328, 1340, 1341, 1352, 1375, 1378, 1392, 1395, 1412, 1438, 1439, 1457, 1461, 1464, 1467, 1470, 1472, 1477, 1481, 1484, 1486, 1490, 1495, 1502, 1513, 1520, 1530, 1544, 1636, 2991, 3012, 3015, 3019, 3020, 3023, 3025, 3027, 3039, 3050, 3060, 3065, 3069, 3072, 3074, 3080, 3086, 3094, 3096, 3099, 3105, 3126, 3130, 3132, 3135, 3144, 3147, 3155, 3476, 3566
Zero-point energy: 11.915 eV
Entropy at 298.15 K (vibrations below 60 cm^-1 counted as 60): 611.6 J/(mol K)
Rotational constants (GHz): 0.473, 0.339, 0.271

**CN(C)[C@]12CC[C@@H]1CC2, C8H15N**

Vibrational wavenumbers, cm⁻¹: 107, 206, 248, 274, 293, 316, 338, 365, 392, 462, 493, 564, 642, 700, 763, 809, 810, 860, 883, 911, 924, 1002, 1034, 1064, 1068, 1082, 1114, 1130, 1144, 1154, 1175, 1190, 1206, 1217, 1228, 1231, 1242, 1261, 1301, 1329, 1440, 1464, 1470, 1475, 1482, 1492, 1495, 1502, 1510, 1515, 1532, 2942, 2949, 2988, 3057, 3064, 3066, 3070, 3084, 3087, 3115, 3121, 3124, 3132, 3159, 3179
Zero-point energy: 5.954 eV
Entropy at 298.15 K (vibrations below 60 cm^-1 counted as 60): 371.3 J/(mol K)
Rotational constants (GHz): 2.159, 1.704, 1.372